## Bond strengths, calculated (gas phase, 298.15 K, ±3 kJ/mol)

### COC(=O)c1cccc(Cl)c1C(=O)Oc1ccc([Si](C)(C)C)cc1

bond	radicals formed	bond dissociation enthalpy (kJ/mol)
C-O	[CH3] + C[Si](C)(C)c1ccc(OC(=O)c2c(Cl)cccc2C([O])=O)cc1	373
C-O	C[O] + C[Si](C)(C)c1ccc(OC(=O)c2c(Cl)cccc2[C]=O)cc1	424
C-C	CO[C]=O + C[Si](C)(C)c1ccc(OC(=O)c2[c]cccc2Cl)cc1	446
C-Cl	COC(=O)c1ccc[c]c1C(=O)Oc1ccc([Si](C)(C)C)cc1 + [Cl]	404
C-C	COC(=O)c1[c]c(Cl)ccc1 + C[Si](C)(C)c1ccc(O[C]=O)cc1	428
C-O	COC(=O)c1cccc(Cl)c1[C]=O + C[Si](C)(C)c1ccc([O])cc1	300
C-O	COC(=O)c1cccc(Cl)c1C([O])=O + C[Si](C)(C)c1cc[c]cc1	427
C-Si	COC(=O)c1cccc(Cl)c1C(=O)Oc1cc[c]cc1 + C[Si](C)C	434
C-Si	COC(=O)c1cccc(Cl)c1C(=O)Oc1ccc([Si](C)C)cc1 + [CH3]	383
C-H	[CH2]OC(=O)c1cccc(Cl)c1C(=O)Oc1ccc([Si](C)(C)C)cc1 + [H]	417
C-H	COC(=O)c1[c]ccc(Cl)c1C(=O)Oc1ccc([Si](C)(C)C)cc1 + [H]	478
C-H	COC(=O)c1c[c]cc(Cl)c1C(=O)Oc1ccc([Si](C)(C)C)cc1 + [H]	474
C-H	COC(=O)c1cc[c]c(Cl)c1C(=O)Oc1ccc([Si](C)(C)C)cc1 + [H]	479
C-H	COC(=O)c1cccc(Cl)c1C(=O)Oc1[c]cc([Si](C)(C)C)cc1 + [H]	479
C-H	COC(=O)c1cccc(Cl)c1C(=O)Oc1c[c]c([Si](C)(C)C)cc1 + [H]	463
C-H	[CH2][Si](C)(C)c1ccc(OC(=O)c2c(Cl)cccc2C(=O)OC)cc1 + [H]	424

### COC(=O)c1cccc(NC(=O)c2ncn[nH]2)c1

bond	radicals formed	bond dissociation enthalpy (kJ/mol)
C-O	[CH3] + [O]C(=O)c1cccc(NC(=O)c2ncn[nH]2)c1	369
C-O	C[O] + O=[C]c1cccc(NC(=O)c2ncn[nH]2)c1	423
C-C	CO[C]=O + O=C(Nc1c[c]ccc1)c1ncn[nH]1	451
C-N	COC(=O)c1c[c]ccc1 + [NH]C(=O)c1ncn[nH]1	486
C-N	COC(=O)c1cccc([NH])c1 + O=[C]c1ncn[nH]1	389
C-C	COC(=O)c1cccc(N[C]=O)c1 + [c]1ncn[nH]1	467
C-H	[CH2]OC(=O)c1cccc(NC(=O)c2ncn[nH]2)c1 + [H]	415
C-H	COC(=O)c1[c]ccc(NC(=O)c2ncn[nH]2)c1 + [H]	479
C-H	COC(=O)c1c[c]cc(NC(=O)c2ncn[nH]2)c1 + [H]	473
C-H	COC(=O)c1cc[c]c(NC(=O)c2ncn[nH]2)c1 + [H]	476
N-H	COC(=O)c1cccc([N]C(=O)c2ncn[nH]2)c1 + [H]	441
C-H	COC(=O)c1cccc(NC(=O)c2n[c]n[nH]2)c1 + [H]	499
N-H	COC(=O)c1cccc(NC(=O)C2=NC=N[N]2)c1 + [H]	477
C-H	COC(=O)c1[c]c(NC(=O)c2ncn[nH]2)ccc1 + [H]	480

### COC(=O)c1cccc(S(N)(=O)=O)c1

bond	radicals formed	bond dissociation enthalpy (kJ/mol)
C-O	[CH3] + NS(=O)(=O)c1cccc(C([O])=O)c1	371
C-O	C[O] + NS(=O)(=O)c1cccc([C]=O)c1	424
C-C	CO[C]=O + NS(=O)(=O)c1c[c]ccc1	451
C-S	COC(=O)c1c[c]ccc1 + N[S](=O)=O	353
N-S	COC(=O)c1cccc([S](=O)=O)c1 + [NH2]	321
C-H	[CH2]OC(=O)c1cccc(S(N)(=O)=O)c1 + [H]	416
C-H	COC(=O)c1[c]ccc(S(N)(=O)=O)c1 + [H]	479
C-H	COC(=O)c1c[c]cc(S(N)(=O)=O)c1 + [H]	475
C-H	COC(=O)c1cc[c]c(S(N)(=O)=O)c1 + [H]	479
N-H	COC(=O)c1cccc(S([NH])(=O)=O)c1 + [H]	444
C-H	COC(=O)c1[c]c(S(N)(=O)=O)ccc1 + [H]	483